Geometry, calculated (isolated molecules, Å, at the energy minimum)

26
C12H12N2
C 2.841 0.936 -1.848
H -4.673 0.024 0.941
H 1.207 -2.813 -0.001
H -1.559 1.538 1.911
C -0.247 0.074 1.068
H -1.221 -2.838 -0.333
C 2.467 0.380 -0.506
C 1.449 1.165 -1.304
H 0.640 0.601 -1.741
C 1.172 -1.729 0.016
N -3.902 0.362 1.492
C -1.490 0.583 1.408
C -0.118 -1.156 0.415
H 3.160 -1.687 -0.596
C -2.656 -0.126 1.107
H 3.504 1.785 -1.885
C 2.291 -1.086 -0.353
H 2.886 0.914 0.339
C -2.539 -1.369 0.481
H -3.430 -1.942 0.260
N 0.812 3.532 -0.451
C 1.087 2.479 -0.844
C -1.291 -1.872 0.151
H 0.634 0.640 1.333
H -3.941 1.361 1.610
H 2.915 0.242 -2.671
SMILES: N#C[C@H]1C[C@@H]1/C=C\c1ccc(N)cc1

13
C3H7BO2
O -1.398 -0.685 -0.695
O 0.836 -0.825 -0.467
H 0.266 -2.439 -1.648
H -0.940 2.323 2.178
H 1.910 -1.781 -1.882
C -0.419 1.871 1.338
C -0.389 -0.453 -0.064
C 0.868 -1.537 -1.714
H -0.653 -0.333 2.285
H -0.720 2.348 0.407
H 0.648 2.099 1.471
H 0.484 -0.911 -2.515
B -0.493 0.323 1.305
SMILES: CBC(=O)OC

28
C9H15NO3
H 0.995 -2.618 0.400
H -2.376 -3.326 -0.296
C 0.396 -1.760 0.084
H -2.275 -1.314 2.314
H 1.267 1.796 -2.782
C -1.059 -0.167 1.204
C 1.464 1.604 -1.730
H -0.343 0.449 -1.470
N -1.967 -0.351 2.288
C -0.808 -2.378 -0.624
C 1.231 -0.902 -0.866
H 2.232 -0.815 -0.440
C -0.533 1.261 1.173
H 1.574 1.153 0.777
H -1.506 -0.150 3.165
H -0.052 3.013 -1.020
H 2.534 1.456 -1.585
C 0.651 1.370 0.233
O -1.683 -2.926 0.245
C 0.894 2.589 -0.681
H 1.537 3.388 -0.319
H -1.352 1.908 0.851
C 0.659 0.488 -1.032
H 1.315 -1.420 -1.822
O -0.961 -2.435 -1.815
H -1.604 -0.364 0.277
O 0.032 -1.114 1.286
H -0.261 1.566 2.186
SMILES: N[C@H]1C[C@@H]2CC[C@H]2C[C@H](C(=O)O)O1